Geometry and vibrations, calculated (gas phase, Å, at the energy minimum)

C=CC[C@H]1COC(=O)[C@H]1C1CC1, C10H14O2

Harmonic vibrations (cm^-1): 49, 66, 71, 99, 144, 161, 192, 253, 290, 343, 380, 426, 457, 544, 610, 644, 712, 749, 774, 836, 844, 888, 890, 921, 943, 944, 964, 1001, 1013, 1021, 1032, 1053, 1070, 1077, 1111, 1136, 1166, 1180, 1201, 1218, 1233, 1240, 1246, 1260, 1299, 1311, 1325, 1346, 1392, 1401, 1445, 1460, 1477, 1492, 1521, 1530, 1695, 1846, 3011, 3030, 3054, 3071, 3084, 3135, 3137, 3141, 3146, 3154, 3173, 3229, 3237, 3247
Zero-point energy: 6.065 eV
Entropy at 298.15 K (vibrations below 60 cm^-1 counted as 60): 449.9 J/(mol K)
Rotational constants (GHz): 1.336, 0.690, 0.518

26
C10H14O2
C 0.0311 0.1459 -1.3891
H 0.8627 -0.5614 -1.3870
H -1.1486 2.4823 0.8681
H -0.5381 2.0433 -4.2606
H 0.1435 0.4117 2.0610
H 1.0047 -3.1307 2.4282
C -0.1502 -0.1152 1.1452
C -1.2771 1.6819 0.1382
H -1.6540 2.0959 -0.7929
H -1.6492 0.7905 -3.4784
O -2.2729 -1.1858 1.7368
H 0.8176 -1.5367 3.2820
C -0.7105 1.3293 -3.4685
C 0.1991 1.1099 -2.5202
H -0.8869 -0.4316 -1.5283
O -2.2677 0.7642 0.6372
C 0.5882 -1.4183 1.0849
H 0.2644 -2.0981 0.3091
C 2.0517 -1.4382 1.4320
C -1.6598 -0.2889 1.2374
C 1.0428 -2.0551 2.3621
H 2.5051 -0.5038 1.7300
C -0.0052 0.8558 -0.0323
H 0.8814 1.4821 0.0724
H 2.6980 -2.0979 0.8739
H 1.1297 1.6687 -2.5413

C=CC[C@H]1COC(=O)[C@@H]1C1CC1, C10H14O2

Harmonic vibrations (cm^-1): 58, 65, 73, 81, 130, 162, 194, 238, 280, 326, 389, 418, 455, 524, 572, 631, 698, 714, 776, 827, 876, 882, 889, 921, 941, 946, 974, 1005, 1018, 1042, 1055, 1070, 1077, 1111, 1123, 1132, 1154, 1169, 1200, 1212, 1228, 1239, 1243, 1283, 1290, 1314, 1331, 1362, 1376, 1413, 1444, 1461, 1476, 1491, 1520, 1527, 1695, 1847, 3001, 3023, 3029, 3042, 3075, 3139, 3140, 3142, 3147, 3154, 3159, 3230, 3237, 3248
Zero-point energy: 6.058 eV
Entropy at 298.15 K (vibrations below 60 cm^-1 counted as 60): 454.2 J/(mol K)
Rotational constants (GHz): 1.341, 0.662, 0.464

26
C10H14O2
C 0.7034 -2.3864 1.2858
H 2.8661 -2.8869 1.1150
C 2.2093 0.7539 -0.4068
H -0.0360 2.5088 -0.2045
C 2.1763 -2.0922 1.3496
C -0.1267 0.3827 -0.6413
H -0.1387 -0.2115 -1.5606
H -1.6372 -0.7737 0.3335
H 1.4943 -1.9842 -0.7409
H -4.1646 2.0963 -1.2183
C -3.3729 1.7919 -0.5495
O 3.3844 0.5489 -0.3328
O 1.6981 1.8119 -1.0862
H 2.5229 -1.3991 2.1011
C 0.2643 1.8138 -0.9926
H -2.7664 0.1832 -1.7351
H -0.1293 2.1633 -1.9420
C 1.3536 -1.5301 0.2317
C -1.4775 0.2698 0.0527
H 0.0614 -1.8950 2.0026
H 0.3951 -3.3830 1.0100
C 1.0702 -0.0593 0.1953
C -2.6005 0.7408 -0.8188
H -1.4585 0.8565 0.9754
H -3.2358 2.3703 0.3553
H 0.9448 0.3092 1.2217

Cl[C@H](O[C@H]1NCCCS1)[C@@H]1CCNCO1, C9H17ClN2O2S

Harmonic vibrations (cm^-1): 27, 40, 58, 74, 106, 119, 161, 197, 226, 236, 285, 317, 357, 379, 391, 405, 443, 465, 514, 530, 558, 642, 655, 688, 751, 764, 780, 801, 853, 854, 872, 909, 928, 939, 987, 995, 1020, 1032, 1058, 1067, 1096, 1118, 1124, 1148, 1158, 1179, 1194, 1198, 1231, 1232, 1268, 1279, 1300, 1304, 1316, 1324, 1336, 1358, 1371, 1387, 1392, 1402, 1407, 1417, 1419, 1473, 1478, 1495, 1495, 1501, 1502, 1528, 1534, 3009, 3028, 3029, 3048, 3054, 3056, 3057, 3070, 3078, 3082, 3102, 3103, 3117, 3128, 3131, 3548, 3554
Zero-point energy: 7.417 eV
Entropy at 298.15 K (vibrations below 60 cm^-1 counted as 60): 511.7 J/(mol K)
Rotational constants (GHz): 0.765, 0.314, 0.250

32
C9H17ClN2O2S
H 3.7333 1.8895 1.9575
C 2.2937 -0.8630 -0.0081
C 0.0147 -1.4567 -0.0260
H -1.8453 0.2971 -1.4868
H -4.6442 -1.3468 -0.0495
C -1.2853 -1.0267 0.6304
H 2.9673 -0.1539 -1.7628
H 2.0365 1.4100 1.8484
O -1.3730 0.3957 0.5160
C 2.8824 2.0669 -0.0318
C -2.5200 -1.7103 0.0419
H -3.8440 -0.7214 1.3924
H 3.8612 2.0714 -0.5163
O 1.0585 -0.9091 0.6892
N 2.1455 -0.0491 -1.1836
C -2.2056 0.7769 -0.5736
H 0.8788 1.4119 -0.4457
H -2.4027 -1.8637 -1.0327
S 3.5502 -0.3208 1.1825
H 1.7877 1.8620 -1.8837
N -3.5913 0.4481 -0.3662
H -4.0244 1.1697 0.1910
C -3.7439 -0.8504 0.3102
H 2.5931 -1.8681 -0.3127
H -1.2079 -1.2385 1.6980
C 2.9944 1.3964 1.3283
H 2.5727 3.1059 0.1033
Cl 0.1404 -3.2705 -0.0210
C 1.8616 1.3627 -0.9185
H -2.6408 -2.6930 0.4903
H 0.0545 -1.1742 -1.0769
H -2.0980 1.8523 -0.6836